# Computed geometry (gas phase, Å, at the energy minimum)

45
C18H24BrNO
C -1.124 0.914 1.281
C -0.291 0.688 2.538
C -1.369 0.381 -1.221
C 0.867 0.838 -0.125
H 0.652 -1.501 -2.667
H 4.910 -1.753 -3.068
C 1.625 -1.686 -2.231
H -2.022 -0.484 -1.351
H -2.699 0.544 2.525
H -4.031 0.541 -0.808
H -2.172 -1.125 1.120
N -2.542 0.574 1.524
H -1.061 1.985 1.050
C -2.242 1.632 -1.298
H 2.713 1.221 0.912
C 1.768 0.709 1.099
H 0.689 1.900 -0.333
H -0.677 0.371 -2.066
C -3.568 1.494 -0.544
H 0.279 -3.234 0.258
H 1.718 1.064 3.231
C -0.512 0.180 0.059
C 0.488 -2.219 -0.063
C 2.965 -2.335 -0.351
H 5.078 -2.446 -0.696
Br -5.201 1.280 1.763
O -1.541 -1.847 0.934
C -0.448 -1.327 0.300
H -0.239 -0.382 2.754
C -3.443 1.564 0.962
C 4.019 -1.838 -2.462
H -4.252 2.286 -0.851
H -1.701 2.524 -0.973
C 1.704 -2.046 -0.882
H -3.172 2.576 1.276
C 1.106 1.269 2.352
H 3.043 -2.640 0.684
H 1.367 0.433 -1.000
H -2.490 1.800 -2.348
C 2.770 -1.573 -3.012
H 2.004 -0.344 1.257
H 1.024 2.357 2.267
H -0.786 1.172 3.384
C 4.112 -2.226 -1.129
H 2.685 -1.290 -4.052
SMILES: O/C(=C/c1ccccc1)[C@]12CCCC[C@@H]1N[C@H](Br)CCC2

45
C18H24BrNO
H 2.644 0.194 2.630
C -0.283 -0.455 -1.761
C 1.301 -1.339 1.028
H 0.227 -1.954 -3.916
H 1.181 -2.252 0.438
C -0.103 0.718 1.748
H -3.373 -1.233 0.829
H 0.731 -1.204 -6.208
H 0.326 2.871 -4.964
C 0.025 1.389 -3.445
Br 1.609 2.089 4.461
C -2.522 -0.575 0.644
H -1.153 -2.196 0.208
C 0.319 1.814 -4.737
N -0.206 0.247 3.129
H -0.230 2.122 -2.689
H -0.911 -1.329 -1.674
H -1.413 2.381 2.088
C -1.223 -1.343 0.887
H 0.690 -0.182 4.904
H -2.577 -0.271 -0.402
H 0.842 -2.229 2.966
O 1.119 1.105 -0.640
H 0.767 1.371 1.657
C -1.359 1.521 1.417
H 2.493 -2.418 2.412
C 0.004 0.027 -3.122
C 0.582 0.885 -5.736
H -1.265 1.912 0.402
H 2.802 -0.777 4.074
C 0.538 -0.474 -5.435
C 0.253 -0.896 -4.145
C 0.235 0.062 -0.636
C 1.662 -1.712 2.466
H -1.233 -1.754 1.899
C 0.039 -0.480 0.767
H -2.791 0.367 2.560
H -0.997 0.639 3.615
H -3.490 1.263 1.233
H 2.161 -0.810 0.609
C 0.933 0.209 3.923
C 2.109 -0.498 3.282
C -2.622 0.669 1.522
H 1.347 1.313 -1.553
H 0.808 1.214 -6.740
SMILES: O/C(=C\c1ccccc1)[C@]12CCCC[C@H]1N[C@H](Br)CCC2

22
C9H8N4O
C -0.424 2.639 1.001
O 0.145 1.901 -1.152
C 0.680 -2.189 -2.251
H -0.192 -2.205 1.500
H 0.092 2.867 -1.184
H -0.402 0.083 1.569
C -0.156 0.238 0.526
H 0.252 -4.328 0.338
C 0.303 -3.397 -0.207
C 0.433 -0.987 -1.601
H 0.811 -4.326 -2.077
N -0.734 2.644 2.306
C 0.617 -3.396 -1.562
N -0.909 3.921 2.703
H -0.841 1.891 2.961
H 0.486 -0.059 -2.146
C -0.139 1.519 0.115
H 0.923 -2.181 -3.304
C 0.114 -0.976 -0.235
N -0.709 4.653 1.667
N -0.404 3.887 0.586
C 0.053 -2.199 0.446
SMILES: O/C(=C\c1ccccc1)c1nnn[nH]1

29
C12H11N3O2S
C 0.786 -2.765 -1.056
H -0.027 -3.577 2.949
O 1.076 -0.401 -0.991
C 0.810 5.580 -1.106
N 0.971 -3.129 0.352
H 0.854 6.656 -1.101
C -0.486 -2.793 2.363
H -1.869 -2.221 3.890
C -0.062 -2.521 1.067
C 0.050 -1.429 -1.006
C -0.658 -1.504 0.317
C -2.118 -1.004 2.143
H 0.154 -3.491 -1.575
H 1.736 -2.673 -1.577
H 2.529 1.622 -0.414
H -2.920 -0.423 2.575
C -1.682 -0.736 0.847
H -0.594 -1.264 -1.864
H 1.112 -4.109 0.533
C 0.684 0.865 -1.100
H -0.687 2.043 -1.608
N -0.240 4.924 -1.487
C -1.521 -2.023 2.885
C 1.551 1.869 -0.787
N -0.051 3.575 -1.403
S 2.136 4.596 -0.606
H -2.133 0.053 0.263
O -0.544 1.053 -1.546
C 1.143 3.227 -0.959
SMILES: O/C(=C\c1nncs1)O[C@H]1CNc2ccccc21